Computed geometry (isolated molecules, Å, at the energy minimum)

44
C15H25NOSSi
H -0.637 -4.323 0.188
H -3.083 -4.009 -0.026
C -1.649 -0.190 1.547
H 2.151 3.999 0.046
O 1.468 -0.159 1.475
H -0.921 0.898 -1.447
C 2.282 1.521 -0.694
H -2.601 2.866 1.908
H 1.542 3.868 1.544
H -2.318 1.817 -0.900
H -1.303 2.678 3.083
N 1.541 3.438 0.627
C -1.038 -3.638 -0.546
H -1.361 -1.036 0.921
C 1.832 -2.180 0.337
H 2.999 1.999 1.249
S 1.592 -3.124 -1.193
H 1.063 1.504 2.515
H 3.588 -0.110 -0.135
H -2.441 -1.208 -3.203
H -2.736 -0.094 1.491
Si -0.829 1.400 1.003
C -2.051 -1.890 -2.460
H 3.086 2.082 -1.177
H 1.178 -2.580 1.111
C -0.675 -2.057 -2.331
H 0.594 -0.578 -0.340
H 1.380 1.671 -1.291
H -1.096 3.765 1.701
C -1.517 2.812 2.021
C 1.562 -0.698 0.165
H -3.987 -2.449 -1.722
C -2.411 -3.461 -0.671
C -2.919 -2.586 -1.627
C 2.047 2.068 0.705
H -0.773 2.640 -1.143
C 2.625 0.037 -0.633
H 2.865 -2.354 0.637
C -0.163 -2.928 -1.370
H 2.697 -0.390 -1.634
H -1.383 -0.434 2.577
C -1.235 1.716 -0.796
C 1.030 1.209 1.459
H 0.008 -1.511 -2.967
SMILES: C[Si](C)(C)[C@H]1O[C@H](CSc2ccccc2)CC[C@H]1N